## Reaction thermochemistry (calculated, gas phase, 298.15 K, ±3 kJ/mol)

reaction: heat of reaction (kJ/mol)
- CC(=O)c1cc(C2CC2)c(CN)o1 + chlorine, ClCl ⇌ CC(=O)c1oc(CN)c(C2CC2)c1Cl + hydrogen chloride, Cl: -107
- CC(=O)c1cc(C2CC2)c(CN)o1 + hydrogen cyanide, C#N ⇌ CC(O)(C#N)c1cc(C2CC2)c(CN)o1: -27
- CC(=O)c1cc(C2CC2)c(CN)o1 + chlorine, ClCl ⇌ NCc1oc(C(=O)CCl)cc1C1CC1 + hydrogen chloride, Cl: -101
- CC(=O)c1cc(C2CC2)c(CN)o1 + hydrogen, [H][H] ⇌ CCCc1cc(C(C)=O)oc1CN: -151
- CC(=O)c1cc(F)oc1Cl + methanol, CO ⇌ COC(C)(O)c1cc(F)oc1Cl: -28
- CC(=O)c1cc(F)oc1Cl + chlorine, ClCl ⇌ O=C(CCl)c1cc(F)oc1Cl + hydrogen chloride, Cl: -98
- CC(=O)c1cc(F)oc1Cl + methylamine, CN ⇌ CN=C(C)c1cc(F)oc1Cl + water, O: -3
- CC(=O)c1cc(F)oc1Cl + chlorine, ClCl ⇌ CC(=O)c1c(Cl)oc(F)c1Cl + hydrogen chloride, Cl: -87
- CC(=O)c1cc(O)c(C(C)=O)o1 + methylamine, CN ⇌ CN=C(C)c1cc(O)c(C(C)=O)o1 + water, O: -7
- CC(=O)c1cc(O)c(C(C)=O)o1 + methane, C ⇌ ethane, CC + CC(=O)c1cc(O)c(C=O)o1: 47
- CC(=O)c1cc(O)c(C(C)=O)o1 + chlorine, ClCl ⇌ CC(=O)c1cc(O)c(C(=O)CCl)o1 + hydrogen chloride, Cl: -97
- CC(=O)c1cc(O)c(C(C)=O)o1 + hydrogen, [H][H] ⇌ CC(=O)c1oc(C(C)O)cc1O: -55